# Calculated proton affinities (gas phase, 298.15 K, ±1.9 kJ/mol)

## CC1(CNN)CC1

ion formed: atom; proton affinity (kJ/mol)
CC1(C[NH2+]N)CC1: N; 927.0
CC1(CN[NH3+])CC1: N; 906.5

## CC1(F)CCCCN1

CC1(F)CCCC[NH2+]1: N; 917.1

## CC1(F)CCNC1

CC1(F)CC[NH2+]C1: N; 942.0

## CC1(N)CC(NN)N1

CC1(N)CC(NN)[NH2+]1: N; 980.5
CC1(N)CC(N[NH3+])N1: N; 959.8
CC1([NH3+])CC(NN)N1: N; 950.2
CC1(N)CC([NH2+]N)N1: N; 947.5

## CC1(N)SCCC1Cl

CC1([NH3+])SCCC1Cl: N; 920.0

## CC1(NN)OC1NN

CC1([NH2+]N)OC1NN: N; 944.9
CC1(NN)OC1[NH2+]N: N; 940.2
CC1(NN)OC1N[NH3+]: N; 937.8
CC1(N[NH3+])OC1NN: N; 927.2

## CC1(NO)CCS1

CC1([NH2+]O)CCS1: N; 885.6